Tautomeric equilibria, calculated (isolated molecules, 298.15 K, from a machine-learned potential, ±1.7 kJ/mol)

tautomer A: tautomer B, ΔH (A to B) (kJ/mol), ΔG (A to B) (kJ/mol), B at equilibrium (%)
C=CCOC(O)C=S: C=CCOC(=O)CS, -112.9, -115.3, >99
C=CCOC(O)=CS: C=CCOC(=O)CS, -89.0, -91.7, >99
C=CCOC(O)=CSC: C=CCOC(=O)CSC, -92.2, -91.1, >99
CC#CC=C(O)OC: CC#CCC(=O)OC, -73.1, -75.7, >99
C=C(O)C=C(O)OCO: CC(=O)CC(=O)OCO, -124.2, -128.7, >99
C=C(O)CC(=O)OCO: CC(=O)CC(=O)OCO, -40.9, -46.1, >99
CC(O)=CC(=O)OCO: CC(=O)CC(=O)OCO, 12.8, 6.7, 6